Proton affinities of CSCC(=O)C=CC[N+](=O)[O-] (calculated, isolated molecules, 298.15 K, from a machine-learned potential, ±0.5 kcal/mol)

ion formed	atom	proton affinity (kcal/mol)
CSCC(=[OH+])C=CC[N+](=O)[O-]	O	201.6
C[SH+]CC(=O)C=CC[N+](=O)[O-]	S	199.1